# Reaction thermochemistry (computed, gas phase, 298.15 K, machine-learned potential, ±3 kJ/mol)

| reaction | type | reaction enthalpy (kJ/mol) |
| --- | --- | --- |
| FC(F)(F)c1cc(C2CC2)[nH]n1 + hydrogen ([H][H]) ⇌ CCCc1cc(C(F)(F)F)n[nH]1 | opening of the three-membered ring with hydrogen | -152 |
| FC(F)(F)c1cc(C2CC2)[nH]n1 + methane (C) ⇌ Cc1cc(C2CC2)[nH]n1 + fluoroform (FC(F)F) | exchange of groups with methane | 12 |
| FC(F)(F)c1cc(C2CC2)[nH]n1 + hydrogen ([H][H]) ⇌ CC(C)c1cc(C(F)(F)F)n[nH]1 | opening of the three-membered ring with hydrogen | -156 |
| FC(F)(F)c1cc(C2CC2)[nH]n1 + chlorine (ClCl) ⇌ FC(F)(F)c1cc(C2CC2Cl)[nH]n1 + hydrogen chloride (Cl) | chlorination of a saturated carbon | -115 |
| FC(F)(F)c1cc(Cc2ccccc2)n[nH]1 + nitric acid (O[N+](=O)[O-]) ⇌ O=[N+]([O-])c1c(Cc2ccccc2)n[nH]c1C(F)(F)F + water (O) | nitration of the aromatic ring with nitric acid | -102 |
| FC(F)(F)c1cc(Cc2ccccc2)n[nH]1 + chlorine (ClCl) ⇌ FC(F)(F)c1cc(C(Cl)c2ccccc2)n[nH]1 + hydrogen chloride (Cl) | chlorination of a saturated carbon | -113 |
| FC(F)(F)c1cc(Cc2ccccc2)n[nH]1 + chlorine (ClCl) ⇌ FC(F)(F)c1[nH]nc(Cc2ccccc2)c1Cl + hydrogen chloride (Cl) | chlorination of the aromatic ring | -106 |
| FC(F)(F)c1cc(Cl)n[nH]1 + chlorine (ClCl) ⇌ FC(F)(F)c1[nH]nc(Cl)c1Cl + hydrogen chloride (Cl) | chlorination of the aromatic ring | -99 |
| FC(F)(F)c1cc(Cl)n[nH]1 + methane (C) ⇌ Cc1cc(Cl)n[nH]1 + fluoroform (FC(F)F) | exchange of groups with methane | 1 |
| FC(F)(F)c1cc(Cl)n[nH]1 + nitric acid (O[N+](=O)[O-]) ⇌ O=[N+]([O-])c1c(Cl)n[nH]c1C(F)(F)F + water (O) | nitration of the aromatic ring with nitric acid | -82 |
| FC(F)(F)c1cc(S)[nH]n1 + methane (C) ⇌ Cc1cc(S)[nH]n1 + fluoroform (FC(F)F) | exchange of groups with methane | 8 |
| FC(F)(F)c1cc(S)[nH]n1 + nitric acid (O[N+](=O)[O-]) ⇌ O=[N+]([O-])c1c(C(F)(F)F)n[nH]c1S + water (O) | nitration of the aromatic ring with nitric acid | -98 |
| FC(F)(F)c1cc(S)[nH]n1 + chlorine (ClCl) ⇌ FC(F)(F)c1n[nH]c(S)c1Cl + hydrogen chloride (Cl) | chlorination of the aromatic ring | -101 |
| Fc1cc(Br)n[nH]1 + nitric acid (O[N+](=O)[O-]) ⇌ O=[N+]([O-])c1c(Br)n[nH]c1F + water (O) | nitration of the aromatic ring with nitric acid | -85 |
| Fc1cc(Br)n[nH]1 + chlorine (ClCl) ⇌ Fc1[nH]nc(Br)c1Cl + hydrogen chloride (Cl) | chlorination of the aromatic ring | -97 |
| Fc1cc(Br)n[nH]1 + hydrogen chloride (Cl) ⇌ Fc1cc(Cl)n[nH]1 + hydrogen bromide (Br) | exchange of bromine for chlorine | 3 |
| Fc1cc(C2CC2)n[nH]1 + nitric acid (O[N+](=O)[O-]) ⇌ O=[N+]([O-])c1c(C2CC2)n[nH]c1F + water (O) | nitration of the aromatic ring with nitric acid | -103 |
| Fc1cc(C2CC2)n[nH]1 + chlorine (ClCl) ⇌ Fc1[nH]nc(C2CC2)c1Cl + hydrogen chloride (Cl) | chlorination of the aromatic ring | -103 |
| Fc1cc(C2CC2)n[nH]1 + chlorine (ClCl) ⇌ Fc1cc(C2(Cl)CC2)n[nH]1 + hydrogen chloride (Cl) | chlorination of a saturated carbon | -119 |
| Fc1cc(C2CC2)n[nH]1 + hydrogen ([H][H]) ⇌ CC(C)c1cc(F)[nH]n1 | opening of the three-membered ring with hydrogen | -155 |
| Fc1cc(Cl)[nH]n1 + nitric acid (O[N+](=O)[O-]) ⇌ O=[N+]([O-])c1c(F)n[nH]c1Cl + water (O) | nitration of the aromatic ring with nitric acid | -86 |
| Fc1cc(Cl)[nH]n1 + chlorine (ClCl) ⇌ Fc1n[nH]c(Cl)c1Cl + hydrogen chloride (Cl) | chlorination of the aromatic ring | -98 |
| N#Cc1cc(-c2ccccc2)[nH]n1 + water (O) ⇌ NC(=O)c1cc(-c2ccccc2)[nH]n1 | addition of water to the C≡N bond | -93 |
| N#Cc1cc(-c2ccccc2)[nH]n1 + nitric acid (O[N+](=O)[O-]) ⇌ N#Cc1n[nH]c(-c2ccccc2)c1[N+](=O)[O-] + water (O) | nitration of the aromatic ring with nitric acid | -90 |
| N#Cc1cc(-c2ccccc2)[nH]n1 + chlorine (ClCl) ⇌ N#Cc1cc(-c2ccc(Cl)cc2)[nH]n1 + hydrogen chloride (Cl) | chlorination of the aromatic ring | -120 |